Calculated reaction energies (gas phase, 298.15 K, ±0.8 kcal/mol)

reaction: type | reaction enthalpy (kcal/mol) | Gibbs energy of reaction (kcal/mol) | log10 K
ON=Cc1nncc(B(O)O)c1S + nitric acid, O[N+](=O)[O-] ⇌ O=[N+]([O-])c1nnc(C=NO)c(S)c1B(O)O + water, O: nitration of the aromatic ring with nitric acid | -25.1 | -23.7 | 17.3
ON=Cc1nncc(B(O)O)c1S + chlorine, ClCl ⇌ ON=Cc1nnc(Cl)c(B(O)O)c1S + hydrogen chloride, Cl: chlorination of the aromatic ring | -29.5 | -29.4 | 21.5
ON=Cc1nncc(B(O)O)c1S + methane, C ⇌ C=NO + Cc1nncc(B(O)O)c1S: exchange of groups with methane | 4.1 | 1.8 | -1.3
ON=Cc1nncc(B(O)O)c1S + hydrogen, [H][H] ⇌ ONCc1nncc(B(O)O)c1S: hydrogenation of the C=N bond | -17.1 | -8.5 | 6.2
CSCC=Cc1ccc(C#N)cc1 + nitric acid, O[N+](=O)[O-] ⇌ CSCC=Cc1ccc(C#N)c([N+](=O)[O-])c1 + water, O: nitration of the aromatic ring with nitric acid | -23.6 | -21.9 | 16.1
CSCC=Cc1ccc(C#N)cc1 + hydrogen bromide, Br ⇌ CSCCC(Br)c1ccc(C#N)cc1: addition of hydrogen bromide to the C=C bond | -13.6 | -2.3 | 1.7
CSCC=Cc1ccc(C#N)cc1 + 1,3-butadiene, C=CC=C ⇌ CSCC1CC=CCC1c1ccc(C#N)cc1: Diels-Alder reaction with 1,3-butadiene | -36.7 | -21.4 | 15.7
CSCC=Cc1ccc(C#N)cc1 + methane, C ⇌ CC=Cc1ccc(C#N)cc1 + dimethyl sulfide, CSC: exchange of groups with methane | 3.9 | 1.7 | -1.3